# Heats of reaction (computed, gas phase, 298.15 K, machine-learned potential, ±3 kJ/mol)

{"reaction": "C=CC1CCN(S)CC1 + O -> CC(O)C1CCN(S)CC1", "heat_of_reaction_kj_per_mol": -40.7, "gibbs_energy_of_reaction_kj_per_mol": 7.4}
{"reaction": "CCC1CC1CO + ClCl -> CCC1CC1C(O)Cl + Cl", "heat_of_reaction_kj_per_mol": -141.3, "gibbs_energy_of_reaction_kj_per_mol": -137.8}
{"reaction": "C=Cc1cccc(S(C)(=O)=O)c1C(C)=O + O -> CC(=O)c1c(CCO)cccc1S(C)(=O)=O", "heat_of_reaction_kj_per_mol": -31.8, "gibbs_energy_of_reaction_kj_per_mol": 15.0}
{"reaction": "CC(=O)CC(=O)OCF + O -> CC(O)(O)CC(=O)OCF", "heat_of_reaction_kj_per_mol": -38.7, "gibbs_energy_of_reaction_kj_per_mol": 15.0}
{"reaction": "Nc1ccc(C(C(=O)O)C(=O)O)cc1 + O[N+](=O)[O-] -> Nc1ccc(C(C(=O)O)C(=O)O)c([N+](=O)[O-])c1 + O", "heat_of_reaction_kj_per_mol": -123.6, "gibbs_energy_of_reaction_kj_per_mol": -113.0}
{"reaction": "COC(=O)C(C)CS + ClCl -> CC(CS)C(=O)OCCl + Cl", "heat_of_reaction_kj_per_mol": -118.8, "gibbs_energy_of_reaction_kj_per_mol": -115.7}
{"reaction": "Oc1nc(Cc2ccccc2)cs1 + ClCl -> Oc1nc(C(Cl)c2ccccc2)cs1 + Cl", "heat_of_reaction_kj_per_mol": -118.2, "gibbs_energy_of_reaction_kj_per_mol": -115.1}
{"reaction": "C[Si](C)(C)CC(=O)CC(O)C(F)(F)F -> C[Si](C)(C)CC(=O)C=CC(F)(F)F + O", "heat_of_reaction_kj_per_mol": 57.3, "gibbs_energy_of_reaction_kj_per_mol": 6.7}